Calculated conformers of C1C[C@@H]2[C@H]3CCOC[C@@H]3S[C@@H]2CN1 (gas phase, atoms numbered as in the SMILES, hydrogens last, ±0.4 kJ/mol)

conformer: shape | relative energy (kJ/mol)
1: C4 on C3 axial; S10 on C11 equatorial; C3 on C4 equatorial; S10 on C9 equatorial | 0.00
2: differs in other angles | 21.64